Conformers (computed, gas phase, atoms numbered as in the SMILES, hydrogens last, ±0.1 kcal/mol)

CC[C@](O)(Br)[C@@H]1COCCCC[C@H]1OC:

conformer: shape, energy above the lowest (kcal/mol)
1: C1-C2-C3-O4 47°; C2-C3-O4-H21 147°; C2-C3-C6-C7 43°; C12-C13-O14-C15 -86°; hydrogen bond O4-H···O14 1.82 Å, 0.00
2: C1-C2-C3-O4 47°; C2-C3-O4-H21 148°; C2-C3-C6-C7 43°; C12-C13-O14-C15 -79°; hydrogen bond O4-H···O14 1.82 Å, 0.21
3: C1-C2-C3-O4 -60°; C2-C3-O4-H21 150°; C2-C3-C6-C7 41°; C12-C13-O14-C15 -79°; hydrogen bond O4-H···O14 1.81 Å, 0.86
4: C1-C2-C3-O4 178°; C2-C3-O4-H21 -178°; C2-C3-C6-C7 -45°; C12-C13-O14-C15 -77°; hydrogen bond O4-H···O14 1.83 Å, 2.48

CC(=O)[C@H]1C[C@H]1CN:

1: C1-C2-C4-C5 162°; C5-C6-C7-N8 151°; C6-C7-N8-H18 172°, 0.00
2: C1-C2-C4-C5 162°; C5-C6-C7-N8 150°; C6-C7-N8-H18 -67°, 0.50
3: C1-C2-C4-C5 165°; C5-C6-C7-N8 -86°; C6-C7-N8-H18 65°, 0.85
4: C1-C2-C4-C5 163°; C5-C6-C7-N8 -82°; C6-C7-N8-H18 -57°, 0.91
5: C1-C2-C4-C5 162°; C5-C6-C7-N8 -85°; C6-C7-N8-H18 -70°, 1.69